Conformers of CC(=O)/C=C/[C@@H](C=O)C(F)(F)F, calculated (gas phase, atoms numbered as in the SMILES, hydrogens last, from a machine-learned potential, ±0.1 kcal/mol)

{"conformer": "1", "shape": "C1-C2-C4-C5 -2°; C4-C5-C6-C7 123°; C5-C6-C7-O8 -5°; C5-C6-C9-F10 179°", "energy_above_the_lowest_kcal_per_mol": 0.00}
{"conformer": "2", "shape": "C1-C2-C4-C5 -179°; C4-C5-C6-C7 111°; C5-C6-C7-O8 -109°; C5-C6-C9-F10 -58°", "energy_above_the_lowest_kcal_per_mol": 0.63}
{"conformer": "3", "shape": "C1-C2-C4-C5 0°; C4-C5-C6-C7 21°; C5-C6-C7-O8 -105°; C5-C6-C9-F10 61°", "energy_above_the_lowest_kcal_per_mol": 1.07}
{"conformer": "4", "shape": "C1-C2-C4-C5 177°; C4-C5-C6-C7 119°; C5-C6-C7-O8 -14°; C5-C6-C9-F10 57°", "energy_above_the_lowest_kcal_per_mol": 1.12}
{"conformer": "5", "shape": "C1-C2-C4-C5 177°; C4-C5-C6-C7 -117°; C5-C6-C7-O8 -92°; C5-C6-C9-F10 60°", "energy_above_the_lowest_kcal_per_mol": 1.44}